**Deprotonation enthalpies of O=C(O)CC=CS, computed (gas phase, 298.15 K, from a machine-learned potential, ±0.4 kcal/mol)**

| ion formed | atom | deprotonation enthalpy (kcal/mol) |
| --- | --- | --- |
| O=C(O)CC=C[S-] | S | 324.6 |
| O=C(O)[CH-]C=CS | C | 346.5 |